Computed electron affinities of radicals (gas phase, 298.15 K, machine-learned potential, ±0.7 kcal/mol)

radical: anion; electron affinity (kcal/mol)
- COCP(C)C1SCCC1(N[NH])OC[Si](C)(C)C: COCP(C)C1SCCC1(N[NH-])OC[Si](C)(C)C; 13.6
- COCP(C)C1SCCC1([N]N)OC[Si](C)(C)C: COCP(C)C1SCCC1([N-]N)OC[Si](C)(C)C; 27.3
- COCP(C)C1(C#N)CCC[N]1: COCP(C)C1(C#N)CCC[N-]1; 39.9